**Bonds broken and formed (computed, gas phase, 298.15 K, bond dissociation enthalpies in kcal/mol, ±0.5 kcal/mol)**

O=S(=O)(CCl)NCCl + hydrogen bromide (Br) → O=S(=O)(NCCl)C(Cl)Br + hydrogen ([H][H]): ΔH 20.4 kcal/mol
  broken: C-H in O=S(=O)(CCl)NCCl 98.0, Br-H in hydrogen bromide (Br) 87.2
  formed: C-Br in O=S(=O)(NCCl)C(Cl)Br 60.7, H-H in hydrogen ([H][H]) 104.1

COCOC(=O)CC(=O)O + chlorine (ClCl) → hydrogen chloride (Cl) + COC(Cl)OC(=O)CC(=O)O: ΔH -30.2 kcal/mol
  broken: H-C in COCOC(=O)CC(=O)O 99.0, Cl-Cl in chlorine (ClCl) 57.8
  formed: H-Cl in hydrogen chloride (Cl) 103.0, C-Cl in COC(Cl)OC(=O)CC(=O)O 84.0

CC1CCC=C1CO + water (O) → methanol (CO) + OCC1=CCCC1: ΔH 16.8 kcal/mol
  broken: C-C in CC1CCC=C1CO 75.5, O-H in water (O) 118.6
  formed: C-O in methanol (CO) 91.8, C-H in OCC1=CCCC1 85.5

CC(=O)OC1CC(C(N)=O)CO1 + water (O) → hydroxylamine (NO) + CC(=O)OC1CC(C=O)CO1: ΔH 64.3 kcal/mol
  broken: N-C in CC(=O)OC1CC(C(N)=O)CO1 99.0, O-H in water (O) 118.6
  formed: N-O in hydroxylamine (NO) 63.6, C-H in CC(=O)OC1CC(C=O)CO1 89.7